A relaxed molecule: computed positions (Å); atoms in the order of the SMILES, hydrogens last

atom x y z
C1 0.197 -1.403 -1.562
S2 0.163 0.397 -1.659
C3 -0.875 0.783 -0.231
C4 -0.252 0.299 1.061
Br5 -1.286 0.982 2.574
C6 1.156 0.807 1.258
O7 2.074 0.088 1.554
H8 -0.814 -1.803 -1.515
H9 0.783 -1.748 -0.715
H10 0.669 -1.748 -2.479
H11 -1.873 0.365 -0.352
H12 -0.962 1.869 -0.222
H13 -0.263 -0.781 1.162
H14 1.282 1.896 1.126

SMILES: CSC[C@H](Br)C=O